# Calculated enthalpies of homolysis (isolated molecules, 298.15 K, from a machine-learned potential, ±2 kJ/mol)

## CC(=O)c1cc(CO)ccn1

bond	radicals formed	enthalpy of homolysis (kJ/mol)
C-C	methyl radical, [CH3] + O=[C]c1cc(CO)ccn1	371
C-C	acetyl radical, C[C]=O + OCc1c[c]ncc1	394
C-C	CC(=O)c1c[c]ccn1 + [CH2]O	414
C-O	[CH2]c1ccnc(C(C)=O)c1 + hydroxyl radical, [OH]	343
C-H	[CH2]C(=O)c1cc(CO)ccn1 + hydrogen atom, [H]	400
C-H	CC(=O)c1[c]c(CO)ccn1 + hydrogen atom, [H]	480
C-H	CC(=O)c1cc([CH]O)ccn1 + hydrogen atom, [H]	345
O-H	CC(=O)c1cc(C[O])ccn1 + hydrogen atom, [H]	439
C-H	CC(=O)c1cc(CO)[c]cn1 + hydrogen atom, [H]	479
C-H	CC(=O)c1cc(CO)c[c]n1 + hydrogen atom, [H]	451

## CC(=O)c1cc(Cl)ccn1

bond	radicals formed	enthalpy of homolysis (kJ/mol)
C-C	methyl radical, [CH3] + O=[C]c1cc(Cl)ccn1	373
C-C	acetyl radical, C[C]=O + Clc1c[c]ncc1	393
C-Cl	CC(=O)c1c[c]ccn1 + chlorine atom, [Cl]	401
C-H	[CH2]C(=O)c1cc(Cl)ccn1 + hydrogen atom, [H]	400
C-H	CC(=O)c1[c]c(Cl)ccn1 + hydrogen atom, [H]	489
C-H	CC(=O)c1cc(Cl)[c]cn1 + hydrogen atom, [H]	483
C-H	CC(=O)c1cc(Cl)c[c]n1 + hydrogen atom, [H]	452

## CC(=O)c1cc(N(C)C)ccn1

bond	radicals formed	enthalpy of homolysis (kJ/mol)
C-C	methyl radical, [CH3] + CN(C)c1ccnc([C]=O)c1	370
C-C	acetyl radical, C[C]=O + CN(C)c1c[c]ncc1	396
C-N	CC(=O)c1c[c]ccn1 + C[N]C	410
C-N	C[N]c1ccnc(C(C)=O)c1 + methyl radical, [CH3]	316
C-H	[CH2]C(=O)c1cc(N(C)C)ccn1 + hydrogen atom, [H]	400
C-H	CC(=O)c1[c]c(N(C)C)ccn1 + hydrogen atom, [H]	476
C-H	[CH2]N(C)c1ccnc(C(C)=O)c1 + hydrogen atom, [H]	380
C-H	CC(=O)c1cc(N(C)C)[c]cn1 + hydrogen atom, [H]	470
C-H	CC(=O)c1cc(N(C)C)c[c]n1 + hydrogen atom, [H]	450

## CC(=O)c1cc(N)ccn1

bond	radicals formed	enthalpy of homolysis (kJ/mol)
C-C	methyl radical, [CH3] + Nc1ccnc([C]=O)c1	371
C-C	acetyl radical, C[C]=O + Nc1c[c]ncc1	396
C-N	CC(=O)c1c[c]ccn1 + amino radical, [NH2]	446
C-H	[CH2]C(=O)c1cc(N)ccn1 + hydrogen atom, [H]	400
C-H	CC(=O)c1[c]c(N)ccn1 + hydrogen atom, [H]	483
N-H	CC(=O)c1cc([NH])ccn1 + hydrogen atom, [H]	405
C-H	CC(=O)c1cc(N)[c]cn1 + hydrogen atom, [H]	477
C-H	CC(=O)c1cc(N)c[c]n1 + hydrogen atom, [H]	451

## CC(=O)c1cc(S(C)(=O)=O)ccn1

bond	radicals formed	enthalpy of homolysis (kJ/mol)
C-C	methyl radical, [CH3] + CS(=O)(=O)c1ccnc([C]=O)c1	374
C-C	acetyl radical, C[C]=O + CS(=O)(=O)c1c[c]ncc1	392
C-S	CC(=O)c1c[c]ccn1 + C[S](=O)=O	332
C-S	CC(=O)c1cc([S](=O)=O)ccn1 + methyl radical, [CH3]	303
C-H	[CH2]C(=O)c1cc(S(C)(=O)=O)ccn1 + hydrogen atom, [H]	400
C-H	CC(=O)c1[c]c(S(C)(=O)=O)ccn1 + hydrogen atom, [H]	486
C-H	[CH2]S(=O)(=O)c1ccnc(C(C)=O)c1 + hydrogen atom, [H]	438
C-H	CC(=O)c1cc(S(C)(=O)=O)[c]cn1 + hydrogen atom, [H]	483
C-H	CC(=O)c1cc(S(C)(=O)=O)c[c]n1 + hydrogen atom, [H]	453

## CC(=O)c1ccnc(-c2ccccc2)c1

bond	radicals formed	enthalpy of homolysis (kJ/mol)
C-C	methyl radical, [CH3] + O=[C]c1ccnc(-c2ccccc2)c1	360
C-C	acetyl radical, C[C]=O + [c]1ccnc(-c2ccccc2)c1	402
C-C	CC(=O)c1c[c]ncc1 + phenyl radical, [c]1ccccc1	479
C-H	[CH2]C(=O)c1ccnc(-c2ccccc2)c1 + hydrogen atom, [H]	403
C-H	CC(=O)c1[c]cnc(-c2ccccc2)c1 + hydrogen atom, [H]	473
C-H	CC(=O)c1c[c]nc(-c2ccccc2)c1 + hydrogen atom, [H]	448
C-H	CC(=O)c1ccnc(-c2[c]cccc2)c1 + hydrogen atom, [H]	465
C-H	CC(=O)c1ccnc(-c2c[c]ccc2)c1 + hydrogen atom, [H]	471
C-H	CC(=O)c1ccnc(-c2cc[c]cc2)c1 + hydrogen atom, [H]	472
C-H	CC(=O)c1[c]c(-c2ccccc2)ncc1 + hydrogen atom, [H]	464

## CC(=O)c1ccnc(Br)c1

bond	radicals formed	enthalpy of homolysis (kJ/mol)
C-C	methyl radical, [CH3] + O=[C]c1ccnc(Br)c1	363
C-C	acetyl radical, C[C]=O + Brc1c[c]ccn1	402
C-Br	CC(=O)c1c[c]ncc1 + bromine atom, [Br]	324
C-H	[CH2]C(=O)c1ccnc(Br)c1 + hydrogen atom, [H]	404
C-H	CC(=O)c1[c]cnc(Br)c1 + hydrogen atom, [H]	476
C-H	CC(=O)c1c[c]nc(Br)c1 + hydrogen atom, [H]	455
C-H	CC(=O)c1[c]c(Br)ncc1 + hydrogen atom, [H]	475

## CC(=O)c1ccnc(C#N)c1

bond	radicals formed	enthalpy of homolysis (kJ/mol)
C-C	methyl radical, [CH3] + N#Cc1cc([C]=O)ccn1	365
C-C	acetyl radical, C[C]=O + N#Cc1c[c]ccn1	402
C-C	CC(=O)c1c[c]ncc1 + [C]#N	525
C-H	[CH2]C(=O)c1ccnc(C#N)c1 + hydrogen atom, [H]	403
C-H	CC(=O)c1[c]cnc(C#N)c1 + hydrogen atom, [H]	475
C-H	CC(=O)c1c[c]nc(C#N)c1 + hydrogen atom, [H]	455
C-H	CC(=O)c1[c]c(C#N)ncc1 + hydrogen atom, [H]	476